Isomers, computed (isolated molecules, 298.15 K, machine-learned potential, ±0.2 kcal/mol)

C11H15NO:

{"isomer": "COC[C@@H]1C[N@]1Cc1ccccc1", "enthalpy_above_the_lowest_of_these_kcal_per_mol": 3.2}
{"isomer": "COC[C@@H]1C[N@@]1Cc1ccccc1", "enthalpy_above_the_lowest_of_these_kcal_per_mol": 0.0}

C12H15BO4:

{"isomer": "C=C[C@@H](O/C=C/B(O)O)c1ccc(OC)cc1", "enthalpy_above_the_lowest_of_these_kcal_per_mol": 1.1}
{"isomer": "C=C[C@@H](O/C=C\\B(O)O)c1ccc(OC)cc1", "enthalpy_above_the_lowest_of_these_kcal_per_mol": 0.0}